Bonds broken and formed, calculated (isolated molecules, 298.15 K, bond dissociation enthalpies in kcal/mol, ±0.5 kcal/mol)

CCC(C)CCCN + O (water) -> CCO (ethanol) + CCCCCN
Broken: C-C in CCC(C)CCCN 86.2, O-H in O (water) 118.6
Formed: C-O in CCO (ethanol) 93.9, C-H in CCCCCN 98.7
ΔH = 204.8 - 192.6 = 12.2 kcal/mol